# Enthalpies of isomers of C11H13NOS, computed (gas phase, 298.15 K, from a machine-learned potential, ±1 kJ/mol)

isomer: ΔH relative to the lowest isomer listed (kJ/mol)
- CC(=O)N/C(=C/c1cccs1)C1CC1: 0.0
- CC(=O)N/C(=C\c1cccs1)C1CC1: 1.1